Distorted molecules: calculated positions (Å) and forces (eV/Å, ±0.009); atoms in the order of the SMILES, hydrogens last

**CC#CCOC(=O)OCCCO**

Energy above the relaxed shape: 0.160 eV

C1: at (2.450, 4.367, 1.497); force (0.040, -0.013, -0.007)
C2: at (1.277, 3.501, 1.480); force (0.016, 0.010, -0.004)
C3: at (0.311, 2.781, 1.454); force (-0.022, -0.018, 0.006)
C4: at (-0.859, 1.909, 1.437); force (-0.007, 0.005, 0.009)
O5: at (-0.494, 0.524, 1.331); force (0.003, 0.007, -0.005)
C6: at (-0.209, 0.125, 0.086); force (-0.017, 0.039, -0.024)
O7: at (-0.306, 0.798, -0.907); force (0.000, -0.023, 0.032)
O8: at (0.186, -1.141, 0.150); force (-0.017, -0.035, -0.011)
C9: at (0.470, -1.752, -1.126); force (0.051, -0.053, -0.087)
C10: at (-0.803, -2.222, -1.797); force (0.557, -0.901, -2.051)
C11: at (-1.528, -3.279, -0.994); force (0.045, -0.064, -0.158)
O12: at (-0.677, -4.417, -0.923); force (-0.028, -0.023, 0.039)
H13: at (2.830, 4.486, 2.509); force (-0.006, 0.002, -0.006)
H14: at (2.204, 5.351, 1.104); force (-0.004, 0.004, 0.000)
H15: at (3.242, 3.944, 0.881); force (-0.024, 0.010, 0.014)
H16: at (-1.401, 1.976, 2.376); force (0.007, -0.001, -0.011)
H17: at (-1.519, 2.172, 0.613); force (0.004, 0.000, 0.002)
H18: at (1.000, -1.036, -1.748); force (0.005, 0.005, -0.006)
H19: at (1.113, -2.592, -0.884); force (-0.012, 0.012, -0.001)
H20: at (-1.459, -1.369, -1.968); force (-0.001, -0.015, -0.088)
H21: at (-0.515, -2.680, -2.870); force (-0.615, 1.004, 2.343)
H22: at (-2.471, -3.533, -1.485); force (0.007, 0.003, 0.011)
H23: at (-1.750, -2.901, 0.007); force (0.013, 0.027, 0.017)
H24: at (-1.066, -5.054, -0.322); force (0.009, 0.019, -0.012)

Bond to hydrogen, length, relaxed length, force on H away from its neighbour:
C1–H13 1.088 1.088 -0.007
C1–H14 1.088 1.088 0.005
C1–H15 1.089 1.089 -0.029
C4–H16 1.086 1.086 -0.013
C4–H17 1.088 1.088 -0.004
C9–H18 1.086 1.086 0.009
C9–H19 1.085 1.085 -0.017
C10–H20 1.090 1.090 0.003
C10–H21 1.202 1.092 -2.622
C11–H22 1.093 1.093 -0.012
C11–H23 1.093 1.093 0.022
O12–H24 0.958 0.958 -0.024

**C=C[C@H](C[C@@H](C=C)B(O)O)OC(F)(F)F**

Energy above the relaxed shape: 0.612 eV

C1: at (0.083, -2.018, 1.709); force (1.735, -0.994, -0.692)
C2: at (-0.809, -1.568, 0.825); force (2.044, 0.551, -0.593)
C3: at (-0.354, -1.127, -0.574); force (-3.255, 0.517, 1.824)
C4: at (-0.495, 0.382, -0.784); force (0.261, -1.568, -1.986)
C5: at (0.400, 1.162, 0.094); force (2.095, 1.070, -0.131)
C6: at (0.601, 2.565, -0.484); force (0.136, 0.454, 0.463)
C7: at (1.777, 3.176, -0.712); force (-1.649, -0.091, -0.187)
B8: at (-0.109, 1.310, 1.562); force (0.263, 0.437, 1.233)
O9: at (-1.421, 1.502, 1.801); force (-0.893, -0.158, -0.433)
O10: at (0.698, 1.400, 2.671); force (1.358, -0.164, -0.714)
O11: at (-1.280, -1.730, -1.493); force (0.127, -1.612, -1.363)
C12: at (-0.778, -2.813, -2.159); force (-1.902, -0.266, -0.354)
F13: at (0.198, -2.479, -2.988); force (0.263, -0.012, -0.028)
F14: at (-0.306, -3.783, -1.348); force (-0.351, 0.666, -0.457)
F15: at (-1.790, -3.368, -2.936); force (1.542, 0.979, 1.485)
H16: at (-0.227, -2.274, 2.707); force (0.134, 0.009, 0.198)
H17: at (1.177, -2.293, 1.404); force (-2.156, 0.710, 0.608)
H18: at (-1.796, -1.343, 1.152); force (-0.707, 0.119, -0.152)
H19: at (0.597, -1.464, -0.789); force (2.182, -0.588, -0.249)
H20: at (-0.229, 0.502, -1.862); force (-0.206, 0.258, 0.680)
H21: at (-1.531, 0.638, -0.676); force (-0.547, 0.249, 0.137)
H22: at (1.433, 0.713, 0.088); force (-0.826, 0.156, 0.093)
H23: at (-0.298, 3.156, -0.631); force (-0.122, -0.170, -0.103)
H24: at (2.669, 2.650, -0.557); force (1.295, -0.547, 0.176)
H25: at (1.822, 4.178, -1.117); force (-0.003, -0.064, 0.103)
H26: at (-1.652, 1.616, 2.724); force (0.214, 0.042, 0.020)
H27: at (1.645, 1.347, 2.420); force (-1.034, 0.017, 0.422)

Bond to hydrogen, length, relaxed length, force on H away from its neighbour:
C1–H16 1.076 1.080 0.143
C1–H17 1.169 1.082 -2.344
C2–H18 1.064 1.083 0.634
C3–H19 1.032 1.092 2.256
C4–H20 1.117 1.092 -0.678
C4–H21 1.073 1.091 0.602
C5–H22 1.126 1.096 -0.820
C6–H23 1.086 1.085 0.022
C7–H24 1.047 1.083 1.404
C7–H25 1.082 1.079 -0.098
O9–H26 0.958 0.960 -0.027
O10–H27 0.981 0.956 -1.107

**O=C(Oc1ccccc1)C(=O)C(F)F**

Energy above the relaxed shape: 6.435 eV

O1: at (1.826, -0.174, -0.521); force (-4.766, -2.607, -0.288)
C2: at (0.801, -0.943, -0.658); force (7.057, -0.239, -0.847)
O3: at (-0.455, -0.694, -0.412); force (5.834, -16.924, -7.120)
C4: at (-0.736, 0.317, 0.022); force (-6.460, 17.546, 10.490)
C5: at (-1.648, 1.091, -0.604); force (-1.527, 5.237, 2.165)
C6: at (-2.103, 2.353, 0.073); force (1.258, -2.060, -0.299)
C7: at (-1.674, 2.736, 1.430); force (-2.670, -2.075, -7.118)
C8: at (-1.034, 1.827, 2.115); force (4.541, -2.035, 2.569)
C9: at (-0.513, 0.741, 1.396); force (3.710, -3.838, 1.518)
C10: at (1.197, -2.360, -1.370); force (-11.752, 3.153, -3.334)
O11: at (0.338, -2.913, -2.137); force (3.354, 1.747, 2.988)
C12: at (2.481, -2.696, -1.268); force (9.447, -6.817, 1.702)
F13: at (2.738, -3.965, -1.815); force (-0.851, 0.714, -2.020)
F14: at (2.683, -3.150, 0.017); force (-0.526, 1.752, 1.900)
H15: at (-1.978, 0.888, -1.567); force (-0.668, -0.411, -1.564)
H16: at (-2.837, 2.955, -0.484); force (0.557, -0.151, 0.444)
H17: at (-2.196, 3.535, 1.654); force (-1.710, 4.081, 2.249)
H18: at (-0.577, 2.079, 3.138); force (-1.058, -0.815, -1.469)
H19: at (0.350, -0.021, 1.985); force (-2.754, 2.280, -1.552)
H20: at (3.426, -2.215, -1.512); force (-1.014, 1.465, -0.412)

Bond to hydrogen, length, relaxed length, force on H away from its neighbour:
C5–H15 1.038 1.080 1.744
C6–H16 1.101 1.081 -0.679
C7–H17 0.980 1.080 4.751
C8–H18 1.148 1.080 -1.908
C9–H19 1.293 1.079 -3.888
C12–H20 1.088 1.089 -0.141

**CC(C)(C)N(CO)C(=O)O**

Energy above the relaxed shape: 4.027 eV

C1: at (0.104, -1.359, -1.228); force (-3.601, -1.510, 4.319)
C2: at (-0.114, -0.696, 0.257); force (-1.844, -0.847, -3.266)
C3: at (1.042, -1.175, 1.096); force (1.028, -1.493, -1.410)
C4: at (-1.437, -1.313, 0.858); force (0.102, 9.268, -4.020)
N5: at (-0.212, 0.904, 0.006); force (8.829, -10.033, 9.758)
C6: at (0.940, 1.543, 0.571); force (1.314, 1.181, -4.214)
O7: at (2.124, 1.395, -0.433); force (-3.264, 2.984, -1.243)
C8: at (-1.054, 1.278, -0.737); force (-7.277, 6.668, -7.290)
O9: at (-2.047, 0.863, -1.285); force (-0.711, -2.130, 0.175)
O10: at (-0.773, 2.584, -1.016); force (2.627, 1.255, 1.105)
H11: at (0.082, -2.452, -1.122); force (0.104, 0.181, 0.312)
H12: at (1.016, -1.095, -1.451); force (4.679, 1.510, -1.975)
H13: at (-0.658, -1.161, -1.914); force (-0.941, 0.956, -0.977)
H14: at (0.944, -0.763, 2.076); force (0.173, -0.278, 0.961)
H15: at (0.914, -2.352, 1.049); force (0.447, 2.440, 0.564)
H16: at (2.076, -0.932, 0.668); force (-1.511, -0.263, 0.545)
H17: at (-1.296, -2.219, 0.967); force (0.838, -8.768, 0.648)
H18: at (-1.571, -0.864, 1.739); force (-0.340, 1.474, 3.957)
H19: at (-2.313, -0.946, 0.320); force (0.221, -0.805, -0.568)
H20: at (0.692, 2.578, 0.680); force (0.274, 0.518, 0.298)
H21: at (1.410, 1.105, 1.390); force (-0.295, -0.796, 1.452)
H22: at (1.790, 2.055, -1.205); force (1.365, -2.349, 2.506)
H23: at (-1.450, 2.913, -1.533); force (-2.214, 0.837, -1.635)

Bond to hydrogen, length, relaxed length, force on H away from its neighbour:
C1–H11 1.098 1.090 -0.152
C1–H12 0.975 1.090 5.236
C1–H13 1.044 1.088 1.510
C3–H14 1.068 1.089 0.759
C3–H15 1.185 1.089 -2.494
C3–H16 1.145 1.089 -1.624
C4–H17 0.923 1.091 8.808
C4–H18 0.998 1.089 4.203
C4–H19 1.092 1.084 -0.168
C6–H20 1.070 1.084 0.468
C6–H21 1.041 1.082 1.344
O7–H22 1.069 0.960 -3.686
O10–H23 0.913 0.964 2.869